## Calculated conformers of CC(C)[C@H]1[C@H]([P@](C)CCCC[C@H]2CCCS2)[C@H]2C[C@H]2CC[C@@H]1C (isolated molecules, atoms numbered as in the SMILES, hydrogens last, ±0.1 kcal/mol)

conformer: shape, ΔE (kcal/mol)
1: C1-C2-C4-C5 -80°; C4-C5-P6-C7 -85°; C5-P6-C8-C9 179°; P6-C8-C9-C10 178°; C8-C9-C10-C11 93°, 0.00
2: C1-C2-C4-C5 152°; C4-C5-P6-C7 -84°; C5-P6-C8-C9 -71°; P6-C8-C9-C10 -54°; C8-C9-C10-C11 -58°, 0.83
3: C1-C2-C4-C5 152°; C4-C5-P6-C7 -78°; C5-P6-C8-C9 -166°; P6-C8-C9-C10 -68°; C8-C9-C10-C11 -173°, 1.49
4: C1-C2-C4-C5 26°; C4-C5-P6-C7 167°; C5-P6-C8-C9 -100°; P6-C8-C9-C10 -60°; C8-C9-C10-C11 -179°, 1.85
5: C1-C2-C4-C5 -63°; C4-C5-P6-C7 -95°; C5-P6-C8-C9 -66°; P6-C8-C9-C10 -54°; C8-C9-C10-C11 -64°, 2.46